## Bonds broken and formed (calculated, isolated molecules, 298.15 K, bond dissociation enthalpies in kJ/mol, ±2 kJ/mol)

NC(=O)C1CCC(S)CC1 + N -> NC(N)=O + SC1CCCCC1
Broken: C-C in NC(=O)C1CCC(S)CC1 361, N-H in N 449
Formed: C-N in NC(N)=O 406, C-H in SC1CCCCC1 415
ΔH = 810 - 821 = -11 kJ/mol

CC(CC(=O)O)=NO + F -> CC(CF)=NO + O=CO
Broken: C-C in CC(CC(=O)O)=NO 329, F-H in F 570
Formed: C-F in CC(CF)=NO 409, C-H in O=CO 412
ΔH = 899 - 821 = 78 kJ/mol